**Geometry (computed, isolated molecules, Å, at the energy minimum)**

**O=C(O)[C@H](NCCl)C(F)(F)F, C4H5ClF3NO2**

Rotational constants (GHz): 1.452, 0.656, 0.545

16
C4H5ClF3NO2
O -1.772 -1.431 -1.065
Cl -1.875 0.600 2.088
H 0.209 1.631 2.498
C 1.398 -0.659 -1.071
H 0.309 -0.150 2.539
H 0.202 -1.339 0.530
H -2.205 0.689 -1.853
C -1.090 -0.463 -0.893
H 0.240 1.559 0.168
C -0.048 0.712 1.986
F 1.619 0.436 -1.801
N 0.473 0.719 0.677
O -1.366 0.758 -1.382
C 0.225 -0.462 -0.114
F 2.512 -0.931 -0.397
F 1.169 -1.669 -1.909

**O=C(O)[C@H](NCCl)Oc1ccccc1, C9H10ClNO3**

Rotational constants (GHz): 0.770, 0.419, 0.322

24
C9H10ClNO3
C 0.639 -0.580 1.266
H -2.956 -0.741 -2.112
H -1.861 -0.478 3.263
H 3.938 -0.843 0.894
H -0.845 2.869 -3.022
N 2.024 -0.637 1.614
O 0.255 -1.308 3.531
O 0.398 0.669 0.662
Cl 2.709 -2.479 -0.289
H -2.601 1.209 -3.592
C 2.914 -0.853 0.547
C -0.169 -0.766 2.546
H 0.549 2.547 -0.996
H 2.175 -1.227 2.420
C -0.224 1.839 -1.258
H 2.759 -0.122 -0.238
H 0.354 -1.381 0.571
C -1.008 2.010 -2.388
C -1.992 1.078 -2.710
H -1.616 -1.030 -0.083
C -2.187 -0.017 -1.881
C -0.424 0.733 -0.436
O -1.415 -0.297 2.426
C -1.416 -0.195 -0.735